## Reaction enthalpies from bond strengths (calculated, isolated molecules, 298.15 K, bond dissociation enthalpies in kcal/mol, from a machine-learned potential, ±0.5 kcal/mol)

CC(=O)CC(Cl)CCO + methane, C -> CC(=O)CC(Cl)CC(C)O + hydrogen, [H][H]: ΔH 8.7 kcal/mol
  broken: C-H in CC(=O)CC(Cl)CCO 91.9, C-H in methane, C 104.7
  formed: C-C in CC(=O)CC(Cl)CC(C)O 83.8, H-H in hydrogen, [H][H] 104.1

NCc1cc([N+](=O)[O-])[nH]n1 + hydrogen chloride, Cl -> NCc1n[nH]c([N+](=O)[O-])c1Cl + hydrogen, [H][H]: ΔH 20.9 kcal/mol
  broken: C-H in NCc1cc([N+](=O)[O-])[nH]n1 122.7, Cl-H in hydrogen chloride, Cl 103.0
  formed: C-Cl in NCc1n[nH]c([N+](=O)[O-])c1Cl 100.7, H-H in hydrogen, [H][H] 104.1

C#Cc1cocc1C#C + hydrogen peroxide, OO -> hydroxyacetylene, C#CO + C#Cc1cocc1O: ΔH -40.7 kcal/mol
  broken: C-C in C#Cc1cocc1C#C 147.2, O-O in hydrogen peroxide, OO 50.1
  formed: C-O in hydroxyacetylene, C#CO 122.4, C-O in C#Cc1cocc1O 115.6

Nc1ncccc1Cc1ccccc1 + hydrogen fluoride, F -> Fc1ncccc1Cc1ccccc1 + ammonia, N: ΔH 9.5 kcal/mol
  broken: C-N in Nc1ncccc1Cc1ccccc1 106.2, F-H in hydrogen fluoride, F 136.3
  formed: C-F in Fc1ncccc1Cc1ccccc1 125.8, N-H in ammonia, N 107.2